## Enthalpies of homolysis, computed (isolated molecules, 298.15 K, from a machine-learned potential, ±0.5 kcal/mol)

### Cc1ccnc(C#N)c1

bond  radicals formed           enthalpy of homolysis (kcal/mol)
C-H   [CH2]c1ccnc(C#N)c1 + [H]  91.1
C-C   [CH3] + N#Cc1c[c]ccn1     104.7
C-H   Cc1c[c]nc(C#N)c1 + [H]    108.2
C-H   Cc1[c]cnc(C#N)c1 + [H]    113.8
C-H   Cc1[c]c(C#N)ncc1 + [H]    114.4
C-C   Cc1c[c]ncc1 + [C]#N       126.4

### Cc1ccnc(CN)c1

bond  radicals formed           enthalpy of homolysis (kcal/mol)
C-N   [CH2]c1cc(C)ccn1 + [NH2]  75.1
C-H   Cc1ccnc([CH]N)c1 + [H]    76.8
C-H   [CH2]c1ccnc(CN)c1 + [H]   90.7
C-C   Cc1c[c]ncc1 + [CH2]N      92.3
N-H   Cc1ccnc(C[NH])c1 + [H]    99.9
C-C   [CH3] + NCc1c[c]ccn1      103.2
C-H   Cc1c[c]nc(CN)c1 + [H]     107.0
C-H   Cc1[c]c(CN)ncc1 + [H]     112.7
C-H   Cc1[c]cnc(CN)c1 + [H]     113.6

### Cc1ccnc(CO)c1

bond  radicals formed          enthalpy of homolysis (kcal/mol)
C-H   Cc1ccnc([CH]O)c1 + [H]   79.7
C-O   [CH2]c1cc(C)ccn1 + [OH]  85.0
C-H   [CH2]c1ccnc(CO)c1 + [H]  91.0
C-C   Cc1c[c]ncc1 + [CH2]O     97.9
C-C   [CH3] + OCc1c[c]ccn1     103.8
O-H   Cc1ccnc(C[O])c1 + [H]    106.4
C-H   Cc1c[c]nc(CO)c1 + [H]    108.4
C-H   Cc1[c]c(CO)ncc1 + [H]    113.2
C-H   Cc1[c]cnc(CO)c1 + [H]    113.9

### Cc1ccnc(F)c1

bond  radicals formed         enthalpy of homolysis (kcal/mol)
C-H   [CH2]c1ccnc(F)c1 + [H]  91.2
C-C   [CH3] + Fc1c[c]ccn1     104.4
C-H   Cc1c[c]nc(F)c1 + [H]    108.7
C-H   Cc1[c]cnc(F)c1 + [H]    114.6
C-H   Cc1[c]c(F)ncc1 + [H]    115.0
C-F   Cc1c[c]ncc1 + [F]       126.5